**Tautomers (computed, isolated molecules, 298.15 K, from a machine-learned potential, ±0.3 kcal/mol)**

tautomer A    tautomer B    ΔH (A to B) (kcal/mol)  ΔG (A to B) (kcal/mol)
C#CCC(N)=CCC  C#CCC(=N)CCC  -2.1                    -1.8
C#CC=C(N)CCC  C#CCC(=N)CCC  4.8                     4.9
C#CCC(N)=O    C#CCC(=N)O    11.8                    12.3
C#CC=C(N)O    C#CCC(=N)O    -3.8                    -3.8
C#CC=C(N)S    C#CCC(=N)S    1.0                     0.8
C#CCC(N)=S    C#CCC(=N)S    9.5                     9.2